Conformers (calculated, isolated molecules, atoms numbered as in the SMILES, hydrogens last, ±0.1 kcal/mol):

**CCOc1cccc(C(=O)NC(C)(C)CC)c1**

conformer: shape | energy above the lowest (kcal/mol)
1: C1-C2-O3-C4 -180°; C2-O3-C4-C5 -179°; C7-C8-C9-O10 158°; C8-C9-N11-C12 -177°; C9-N11-C12-C13 -61° | 0.00
2: C1-C2-O3-C4 180°; C2-O3-C4-C5 180°; C7-C8-C9-O10 -156°; C8-C9-N11-C12 179°; C9-N11-C12-C13 63° | 0.02
3: C1-C2-O3-C4 180°; C2-O3-C4-C5 1°; C7-C8-C9-O10 154°; C8-C9-N11-C12 -177°; C9-N11-C12-C13 -65° | 0.12
4: C1-C2-O3-C4 -179°; C2-O3-C4-C5 0°; C7-C8-C9-O10 -152°; C8-C9-N11-C12 178°; C9-N11-C12-C13 60° | 1.04
5: C1-C2-O3-C4 -80°; C2-O3-C4-C5 -2°; C7-C8-C9-O10 -25°; C8-C9-N11-C12 179°; C9-N11-C12-C13 64° | 1.18

**CCOc1cccc(C(=O)N[C@H]2CCNC2)c1S(N)(=O)=O**

1: C1-C2-O3-C4 -70°; C2-O3-C4-C5 -21°; C7-C8-C9-O10 -114°; C8-C9-N11-C12 171°; C9-N11-C12-C13 148°; hydrogen bond N19-H···O10 2.03 Å | 0.00
2: C1-C2-O3-C4 -175°; C2-O3-C4-C5 -82°; C7-C8-C9-O10 -113°; C8-C9-N11-C12 174°; C9-N11-C12-C13 165°; hydrogen bond N19-H···O10 2.03 Å | 0.88
3: C1-C2-O3-C4 176°; C2-O3-C4-C5 7°; C7-C8-C9-O10 113°; C8-C9-N11-C12 -173°; C9-N11-C12-C13 82°; hydrogen bond N19-H···O10 2.02 Å | 1.13
4: C1-C2-O3-C4 -74°; C2-O3-C4-C5 -13°; C7-C8-C9-O10 -112°; C8-C9-N11-C12 175°; C9-N11-C12-C13 -172°; hydrogen bond N19-H···O10 2.09 Å | 1.54
5: C1-C2-O3-C4 -64°; C2-O3-C4-C5 -55°; C7-C8-C9-O10 -55°; C8-C9-N11-C12 177°; C9-N11-C12-C13 -60°; hydrogen bond N15-H···O10 2.30 Å | 1.60

**CCOc1cccc(C(=O)Nc2cccc(C(C)=O)c2)n1**

1: C1-C2-O3-C4 179°; C2-O3-C4-C5 -180°; C7-C8-C9-O10 1°; C8-C9-N11-C12 -180°; C9-N11-C12-C13 2°; hydrogen bond N11-H···N21 2.09 Å | 0.00
2: C1-C2-O3-C4 -180°; C2-O3-C4-C5 180°; C7-C8-C9-O10 0°; C8-C9-N11-C12 -180°; C9-N11-C12-C13 180°; hydrogen bond N11-H···N21 2.09 Å | 0.22
3: C1-C2-O3-C4 81°; C2-O3-C4-C5 179°; C7-C8-C9-O10 -2°; C8-C9-N11-C12 -180°; C9-N11-C12-C13 -1°; hydrogen bond N11-H···N21 2.09 Å | 0.46
4: C1-C2-O3-C4 -81°; C2-O3-C4-C5 -180°; C7-C8-C9-O10 1°; C8-C9-N11-C12 -180°; C9-N11-C12-C13 -180°; hydrogen bond N11-H···N21 2.09 Å | 0.73

**CCOc1cccc(C(=O)O)c1Br**

1: C1-C2-O3-C4 179°; C2-O3-C4-C5 0°; C7-C8-C9-O10 143°; C8-C9-O11-H22 177° | 0.00
2: C1-C2-O3-C4 179°; C2-O3-C4-C5 0°; C7-C8-C9-O10 -43°; C8-C9-O11-H22 -179° | 0.25
3: C1-C2-O3-C4 -175°; C2-O3-C4-C5 -96°; C7-C8-C9-O10 147°; C8-C9-O11-H22 178° | 1.66
4: C1-C2-O3-C4 -179°; C2-O3-C4-C5 0°; C7-C8-C9-O10 21°; C8-C9-O11-H22 -9° | 1.72